Calculated isomers of C11H7F3O (gas phase, 298.15 K, from a machine-learned potential, ±0.7 kcal/mol):

| isomer | enthalpy above the lowest of these (kcal/mol) |
| --- | --- |
| FC(F)(F)Oc1ccc2ccccc2c1 | 0.0 |
| 2-(4-(trifluoromethyl)phenyl)furan (FC(F)(F)c1ccc(-c2ccco2)cc1) | 15.1 |
| FC(F)(F)c1ccc(-c2ccccc2)o1 | 17.2 |
| Fc1ccc(-c2ccc(C(F)F)o2)cc1 | 28.1 |
| O=C[C@@H]1C=C1c1ccc(C(F)(F)F)cc1 | 60.9 |
| O=CC1=C[C@@H]1c1ccc(C(F)(F)F)cc1 | 67.6 |